Computed electron affinities of radicals (gas phase, 298.15 K, ±0.02 eV)

| radical | anion | electron affinity (eV) |
| --- | --- | --- |
| [C]#CC1CCCC(N)O1 | [C-]#CC1CCCC(N)O1 | 3.199 |